A relaxed molecule: calculated positions (Å); atoms in the order of the SMILES, hydrogens last

## NC[C@H]1N[C@@H]1[N+](=O)[O-]

Double bond: N6=O7

15
NC[C@H]1N[C@@H]1[N+](=O)[O-]
N 1.347 -1.216 1.034
C -0.100 -1.281 0.898
C -0.613 -0.054 0.197
N 0.041 1.215 0.535
C 0.226 0.662 -0.785
N -0.512 1.306 -1.889
O -0.117 1.069 -3.017
O -1.467 2.015 -1.602
H 1.598 -0.429 1.619
H 1.699 -2.052 1.474
H -0.635 -1.368 1.851
H -0.357 -2.156 0.299
H -1.680 -0.012 0.013
H -0.635 1.971 0.471
H 1.201 0.330 -1.096